Proton affinities, calculated (gas phase, 298.15 K, ±0.6 kcal/mol):

CSC1CC(N(C)c2ccno2)CCC1C(N)=O:

{"ion_formed": "CSC1CC(N(C)c2cc[nH+]o2)CCC1C(N)=O", "atom": "N", "proton_affinity_kcal_per_mol": 228.2}
{"ion_formed": "CSC1CC([NH+](C)c2ccno2)CCC1C(N)=O", "atom": "N", "proton_affinity_kcal_per_mol": 226.4}
{"ion_formed": "CSC1CC(N(C)c2ccno2)CCC1C(N)=[OH+]", "atom": "O", "proton_affinity_kcal_per_mol": 217.7}

CSC1CC(S(N)(=O)=O)c2ccccc21:

{"ion_formed": "C[SH+]C1CC(S(N)(=O)=O)c2ccccc21", "atom": "S", "proton_affinity_kcal_per_mol": 206.8}